# Calculated conformers of c1ccc(NC[C@@]2(OCc3nnon3)CCOC2)cc1 (isolated molecules, atoms numbered as in the SMILES, hydrogens last, machine-learned potential, ±0.1 kcal/mol)

| conformer | shape | ΔE (kcal/mol) |
| --- | --- | --- |
| 1 | C3-C4-N5-C6 160°; C4-N5-C6-C7 -167°; N5-C6-C7-O8 53°; C6-C7-O8-C9 63°; C7-O8-C9-C10 -91° | 0.00 |
| 2 | C3-C4-N5-C6 20°; C4-N5-C6-C7 167°; N5-C6-C7-O8 -55°; C6-C7-O8-C9 -63°; C7-O8-C9-C10 91° | 0.16 |
| 3 | C3-C4-N5-C6 -164°; C4-N5-C6-C7 178°; N5-C6-C7-O8 -57°; C6-C7-O8-C9 -174°; C7-O8-C9-C10 -166° | 0.64 |
| 4 | C3-C4-N5-C6 -161°; C4-N5-C6-C7 78°; N5-C6-C7-O8 58°; C6-C7-O8-C9 -133°; C7-O8-C9-C10 90° | 0.85 |
| 5 | C3-C4-N5-C6 21°; C4-N5-C6-C7 -106°; N5-C6-C7-O8 177°; C6-C7-O8-C9 -176°; C7-O8-C9-C10 -169° | 1.25 |